Proton affinities, computed (isolated molecules, 298.15 K, machine-learned potential, ±0.02 eV):

NCCNS(=O)(=O)C[N+](=O)[O-]

ion formed                       atom  proton affinity (eV)
[NH3+]CCNS(=O)(=O)C[N+](=O)[O-]  N     9.555

COC(=O)N1CCCC1=O

ion formed            atom  proton affinity (eV)
COC(=O)N1CCCC1=[OH+]  O     9.432
COC(=[OH+])N1CCCC1=O  O     9.343

N#CCNS(=O)(=O)c1cccc(O)c1

ion formed                      atom  proton affinity (eV)
N#CCNS(=O)(=[OH+])c1cccc(O)c1   O     8.323
[NH+]#CCNS(=O)(=O)c1cccc(O)c1   N     8.156
N#CCNS(=O)(=O)c1cccc([OH2+])c1  O     7.998

COC(=O)CP

ion formed      atom  proton affinity (eV)
COC(=O)C[PH3+]  P     8.889
COC(=[OH+])CP   O     8.580
C[OH+]C(=O)CP   O     7.715

CSc1cc(C=O)on1

ion formed          atom  proton affinity (eV)
CSc1cc(C=O)o[nH+]1  N     8.764
CSc1cc(C=[OH+])on1  O     8.212
C[SH+]c1cc(C=O)on1  S     7.943

CSCCCC(C)(C)C

ion formed         atom  proton affinity (eV)
C[SH+]CCCC(C)(C)C  S     8.860

C=CCOC(=O)c1cccc(SC)c1

ion formed                  atom  proton affinity (eV)
C=CCOC(=[OH+])c1cccc(SC)c1  O     8.914
C=CCOC(=O)c1cccc([SH+]C)c1  S     8.685
C=CC[OH+]C(=O)c1cccc(SC)c1  O     8.102

COc1ccc2cccc(Br)c2c1

ion formed                atom  proton affinity (eV)
C[OH+]c1ccc2cccc(Br)c2c1  O     8.102

CCC(=S)CBr

ion formed      atom  proton affinity (eV)
CCC(=[SH+])CBr  S     8.578

CSCN=C=N

ion formed     atom  proton affinity (eV)
CSCN=C=[NH2+]  N     9.007
CSC[NH+]=C=N   N     8.835
C[SH+]CN=C=N   S     8.597

CC(=O)NC=C(CCO)C1CC1

ion formed                atom  proton affinity (eV)
CC(=[OH+])NC=C(CCO)C1CC1  O     9.695